Proton affinities, computed (gas phase, 298.15 K, machine-learned potential, ±0.4 kcal/mol):

OCCCOC(F)(F)F

ion formed	atom	proton affinity (kcal/mol)
[OH2+]CCCOC(F)(F)F	O	192.2

N#CC=CC(=O)O

ion formed	atom	proton affinity (kcal/mol)
[NH+]#CC=CC(=O)O	N	188.2
N#CC=CC(O)=[OH+]	O	184.4
N#CC=CC(=O)[OH2+]	O	163.3

CC(O)O[N+](=O)[O-]

ion formed	atom	proton affinity (kcal/mol)
CC([OH2+])O[N+](=O)[O-]	O	176.0

O=CC=CS

ion formed	atom	proton affinity (kcal/mol)
[OH+]=CC=CS	O	202.6

COCC(F)Br

ion formed	atom	proton affinity (kcal/mol)
C[OH+]CC(F)Br	O	185.5

NCCO[SiH2]O

ion formed	atom	proton affinity (kcal/mol)
[NH3+]CCO[SiH2]O	N	222.4

FC(F)C1CCN1

ion formed	atom	proton affinity (kcal/mol)
FC(F)C1CC[NH2+]1	N	218.6